Distorted molecules: calculated positions (Å) and forces (kJ/mol/Å, ±0.9); atoms in the order of the SMILES, hydrogens last

**NCSSCCCl**

Energy above the relaxed shape: 35.0 kJ/mol

Positions:
N1 2.211 -1.796 -0.960
C2 1.967 -0.874 0.107
S3 0.408 -1.107 1.069
S4 -0.993 -0.899 -0.392
C5 -1.265 0.896 -0.430
C6 -1.976 1.367 0.816
Cl7 -2.222 3.137 0.748
H8 1.486 -1.719 -1.662
H9 2.208 -2.749 -0.622
H10 2.744 -0.951 0.865
H11 1.963 0.141 -0.281
H12 -1.874 1.077 -1.316
H13 -0.428 1.349 -0.541
H14 -2.956 0.907 0.909
H15 -1.388 1.159 1.705

Forces:
N1 0.1 0.6 1.6
C2 -1.0 -2.4 -1.4
S3 1.3 0.8 -0.4
S4 -1.9 -3.3 -0.8
C5 -520.6 -271.9 67.4
C6 -13.2 -7.6 0.1
Cl7 1.1 1.1 -0.3
H8 -0.5 -0.6 0.5
H9 0.1 0.6 -0.4
H10 1.1 -0.7 0.8
H11 -0.1 2.2 -0.5
H12 -8.5 -4.6 2.0
H13 539.5 283.4 -69.8
H14 1.8 2.3 1.8
H15 0.5 0.2 -0.5

**CS(=O)(=O)[C@H](O)/C=C/C(=O)c1ccco1**

Energy above the relaxed shape: 30.7 kJ/mol

Positions:
C1 -0.553 0.865 -3.147
S2 0.907 -0.056 -3.489
O3 1.974 0.860 -3.632
O4 0.564 -1.021 -4.514
C5 1.161 -1.046 -1.962
O6 0.190 -1.956 -1.835
C7 1.236 -0.124 -0.775
C8 0.411 -0.296 0.293
C9 0.549 0.624 1.439
O10 1.275 1.628 1.436
C11 -0.292 0.393 2.612
C12 -0.420 1.108 3.807
C13 -1.390 0.401 4.557
C14 -1.792 -0.656 3.766
O15 -1.141 -0.642 2.586
H16 -1.383 0.210 -2.839
H17 -0.362 1.620 -2.409
H18 -0.841 1.359 -4.061
H19 2.168 -1.439 -2.130
H20 0.123 -2.463 -2.709
H21 1.983 0.661 -0.760
H22 -0.334 -1.038 0.329
H23 0.138 1.954 4.069
H24 -1.716 0.632 5.546
H25 -2.490 -1.456 3.908

Forces:
C1 -78.2 -33.9 8.7
S2 -155.3 -96.3 14.1
O3 110.8 55.9 -27.7
O4 39.0 28.3 37.7
C5 149.0 211.9 -3.6
O6 -144.8 -238.9 -157.6
C7 -101.9 -70.1 78.2
C8 158.7 108.6 -95.6
C9 26.9 149.1 34.6
O10 -40.1 -108.4 -19.1
C11 37.0 126.3 71.8
C12 -27.5 -173.6 -143.2
C13 -5.1 -56.2 -65.3
C14 7.2 60.1 57.9
O15 -35.0 -66.1 21.3
H16 50.6 12.3 -5.7
H17 20.6 19.2 42.9
H18 6.5 4.8 -43.6
H19 11.7 -24.6 -13.6
H20 10.7 98.0 167.7
H21 -2.6 -7.1 -8.1
H22 -58.1 -78.6 -4.7
H23 52.0 85.5 25.1
H24 -22.4 -1.3 25.9
H25 -9.7 -4.8 1.9